Effects of one substituent (calculated, gas phase, 298.15 K, ±0.02 eV):

Bond dissociation enthalpy

| substituent | molecule | product | bond dissociation enthalpy (eV) |
| --- | --- | --- | --- |
| dimethylamino | CN(C)c1cccc(NCCl)c1 | CN(C)c1cccc(N[CH]Cl)c1 + [H] | 4.106 |
| methoxy | COc1cccc(NCCl)c1 | COc1cccc(N[CH]Cl)c1 + [H] | 4.106 |
| H | ClCNc1ccccc1 | Cl[CH]Nc1ccccc1 + [H] | 4.111 |
| mercapto | Sc1cccc(NCCl)c1 | Sc1cccc(N[CH]Cl)c1 + [H] | 4.111 |
| hydroxymethyl | OCc1cccc(NCCl)c1 | OCc1cccc(N[CH]Cl)c1 + [H] | 4.111 |
| acetamido | CC(=O)Nc1cccc(NCCl)c1 | CC(=O)Nc1cccc(N[CH]Cl)c1 + [H] | 4.112 |
| hydroxy | Oc1cccc(NCCl)c1 | Oc1cccc(N[CH]Cl)c1 + [H] | 4.114 |
| bromo | ClCNc1cccc(Br)c1 | Cl[CH]Nc1cccc(Br)c1 + [H] | 4.115 |
| methoxycarbonyl | COC(=O)c1cccc(NCCl)c1 | COC(=O)c1cccc(N[CH]Cl)c1 + [H] | 4.116 |
| ethyl | CCc1cccc(NCCl)c1 | CCc1cccc(N[CH]Cl)c1 + [H] | 4.116 |
| carbamoyl | NC(=O)c1cccc(NCCl)c1 | NC(=O)c1cccc(N[CH]Cl)c1 + [H] | 4.117 |
| formyl | O=Cc1cccc(NCCl)c1 | O=Cc1cccc(N[CH]Cl)c1 + [H] | 4.117 |
| carboxy | O=C(O)c1cccc(NCCl)c1 | O=C(O)c1cccc(N[CH]Cl)c1 + [H] | 4.119 |
| trifluoromethyl | FC(F)(F)c1cccc(NCCl)c1 | FC(F)(F)c1cccc(N[CH]Cl)c1 + [H] | 4.121 |
| isopropyl | CC(C)c1cccc(NCCl)c1 | CC(C)c1cccc(N[CH]Cl)c1 + [H] | 4.121 |
| tert-butyl | CC(C)(C)c1cccc(NCCl)c1 | CC(C)(C)c1cccc(N[CH]Cl)c1 + [H] | 4.122 |
| phenyl | ClCNc1cccc(-c2ccccc2)c1 | Cl[CH]Nc1cccc(-c2ccccc2)c1 + [H] | 4.122 |
| fluoro | Fc1cccc(NCCl)c1 | Fc1cccc(N[CH]Cl)c1 + [H] | 4.123 |
| cyano | N#Cc1cccc(NCCl)c1 | N#Cc1cccc(N[CH]Cl)c1 + [H] | 4.124 |
| methylsulfonyl | CS(=O)(=O)c1cccc(NCCl)c1 | CS(=O)(=O)c1cccc(N[CH]Cl)c1 + [H] | 4.137 |

| substituent | molecule | product | bond dissociation enthalpy (eV) |
| --- | --- | --- | --- |
| phenyl | NC(C[N+](=O)[O-])c1ccccc1 | N[C](C[N+](=O)[O-])c1ccccc1 + [H] | 3.478 |
| 4-methylphenyl | Cc1ccc(C(N)C[N+](=O)[O-])cc1 | Cc1ccc([C](N)C[N+](=O)[O-])cc1 + [H] | 3.480 |
| chloromethyl | NC(CCl)C[N+](=O)[O-] | N[C](CCl)C[N+](=O)[O-] + [H] | 3.796 |
| 2-hydroxyethyl | NC(CCO)C[N+](=O)[O-] | N[C](CCO)C[N+](=O)[O-] + [H] | 3.840 |
| aminomethyl | NCC(N)C[N+](=O)[O-] | NC[C](N)C[N+](=O)[O-] + [H] | 3.854 |
| benzyl | NC(Cc1ccccc1)C[N+](=O)[O-] | N[C](Cc1ccccc1)C[N+](=O)[O-] + [H] | 3.879 |
| H | NCC[N+](=O)[O-] | N[CH]C[N+](=O)[O-] + [H] | 3.882 |
| isopropyl | CC(C)C(N)C[N+](=O)[O-] | CC(C)[C](N)C[N+](=O)[O-] + [H] | 3.883 |
| difluoromethyl | NC(C[N+](=O)[O-])C(F)F | N[C](C[N+](=O)[O-])C(F)F + [H] | 3.923 |

Deprotonation enthalpy

| substituent | molecule | product | deprotonation enthalpy (eV) |
| --- | --- | --- | --- |
| nitro | O=[N+]([O-])COc1cccc(Br)c1 | O=[N+]([O-])[CH-]Oc1cccc(Br)c1 | 14.984 |
| formyl | O=CCOc1cccc(Br)c1 | O=C[CH-]Oc1cccc(Br)c1 | 15.183 |
| acetyl | CC(=O)COc1cccc(Br)c1 | CC(=O)[CH-]Oc1cccc(Br)c1 | 15.332 |
| methylsulfonyl | CS(=O)(=O)COc1cccc(Br)c1 | CS(=O)(=O)[CH-]Oc1cccc(Br)c1 | 15.408 |
| carboxy | O=C(O)COc1cccc(Br)c1 | O=C(O)[CH-]Oc1cccc(Br)c1 | 15.420 |
| methoxycarbonyl | COC(=O)COc1cccc(Br)c1 | COC(=O)[CH-]Oc1cccc(Br)c1 | 15.560 |
| cyano | N#CCOc1cccc(Br)c1 | N#C[CH-]Oc1cccc(Br)c1 | 15.564 |
| carbamoyl | NC(=O)COc1cccc(Br)c1 | NC(=O)[CH-]Oc1cccc(Br)c1 | 15.817 |